# Calculated geometry (gas phase, Å, at the energy minimum)

17
C3H9N3OS
S -0.0299 3.0451 -2.0119
H -1.3219 3.4113 -1.9789
H 1.4094 -2.0062 0.3378
H 0.0852 1.7465 -0.0514
H -0.0452 -0.7573 2.6951
C 1.4631 -0.9259 0.5282
H -0.6277 -1.4454 -0.9070
H -1.5742 -0.4611 1.8442
H 2.0238 -0.7595 1.4455
H -0.7311 -2.0124 1.6437
N 0.1360 -0.3375 0.6663
N -0.6074 -0.5098 -0.5148
N -0.1128 1.6831 -1.0363
O -0.9020 0.2396 -2.6367
C -0.5978 -0.9305 1.7742
H 1.9835 -0.4453 -0.2968
C -0.5512 0.4652 -1.5012
SMILES: CN(C)NC(=O)NS

20
C7H7F5O
F 2.0325 1.4326 -2.0974
F 1.1837 -0.0930 3.7745
F -0.6805 0.6842 3.0364
O 0.8567 -0.1411 1.6488
H -0.1657 0.0981 -2.7102
H 1.7368 -0.7167 -0.7938
C 0.8391 -0.0969 -0.7751
H 1.9104 1.7040 -0.1304
H -1.9423 -0.5718 1.1473
H -2.1136 0.4536 -1.3602
F 0.2342 2.1621 -1.0942
C -1.5732 -0.4600 -1.1077
C 0.0858 -0.2673 0.5073
H 0.0012 -1.5504 -2.1232
C 1.3030 1.3326 -0.9545
H -2.2109 -1.3000 -1.3800
C 0.2530 -0.2456 2.8527
C -1.2199 -0.4663 0.3545
C -0.2058 -0.5261 -1.8213
F -0.3245 -1.4321 3.0264
SMILES: FC(F)[C@@H]1CCC=C1OC(F)(F)F